Bond dissociation enthalpies (calculated, gas phase, 298.15 K, ±0.6 kcal/mol)

CCc1ccc2nc(Cc3ccccc3)[nH]c2c1:

| bond | radicals formed | bond dissociation enthalpy (kcal/mol) |
| --- | --- | --- |
| C-C | [CH3] (methyl radical) + [CH2]c1ccc2nc(Cc3ccccc3)[nH]c2c1 | 76.9 |
| C-H | CCc1ccc2nc([CH]c3ccccc3)[nH]c2c1 + [H] (hydrogen atom) | 82.8 |
| C-H | C[CH]c1ccc2nc(Cc3ccccc3)[nH]c2c1 + [H] (hydrogen atom) | 87.3 |
| C-C | [CH2]c1nc2ccc(CC)cc2[nH]1 + [c]1ccccc1 (phenyl radical) | 91.8 |
| C-C | CCc1ccc2n[c][nH]c2c1 + [CH2]c1ccccc1 (benzyl radical) | 97.7 |
| N-H | CCc1ccc2c(c1)[N]C(Cc1ccccc1)=N2 + [H] (hydrogen atom) | 97.9 |
| C-H | [CH2]Cc1ccc2nc(Cc3ccccc3)[nH]c2c1 + [H] (hydrogen atom) | 101.6 |
| C-C | [CH2]C (ethyl radical) + [c]1ccc2nc(Cc3ccccc3)[nH]c2c1 | 102.3 |
| C-H | CCc1ccc2nc(Cc3[c]cccc3)[nH]c2c1 + [H] (hydrogen atom) | 112.6 |
| C-H | CCc1ccc2nc(Cc3c[c]ccc3)[nH]c2c1 + [H] (hydrogen atom) | 112.7 |
| C-H | CCc1[c]cc2nc(Cc3ccccc3)[nH]c2c1 + [H] (hydrogen atom) | 112.8 |
| C-H | CCc1ccc2nc(Cc3cc[c]cc3)[nH]c2c1 + [H] (hydrogen atom) | 113.0 |
| C-H | CCc1[c]c2[nH]c(Cc3ccccc3)nc2cc1 + [H] (hydrogen atom) | 113.3 |
| C-H | CCc1c[c]c2nc(Cc3ccccc3)[nH]c2c1 + [H] (hydrogen atom) | 114.2 |

CCc1ccc2nc(Cl)[nH]c2c1:

| bond | radicals formed | bond dissociation enthalpy (kcal/mol) |
| --- | --- | --- |
| C-C | [CH3] (methyl radical) + [CH2]c1ccc2nc(Cl)[nH]c2c1 | 77.1 |
| C-H | C[CH]c1ccc2nc(Cl)[nH]c2c1 + [H] (hydrogen atom) | 86.9 |
| N-H | CCc1ccc2c(c1)[N]C(Cl)=N2 + [H] (hydrogen atom) | 96.0 |
| C-Cl | CCc1ccc2n[c][nH]c2c1 + [Cl] (chlorine atom) | 98.7 |
| C-H | [CH2]Cc1ccc2nc(Cl)[nH]c2c1 + [H] (hydrogen atom) | 101.6 |
| C-C | [CH2]C (ethyl radical) + Clc1nc2cc[c]cc2[nH]1 | 102.5 |
| C-H | CCc1[c]cc2nc(Cl)[nH]c2c1 + [H] (hydrogen atom) | 113.0 |
| C-H | CCc1[c]c2[nH]c(Cl)nc2cc1 + [H] (hydrogen atom) | 113.7 |
| C-H | CCc1c[c]c2nc(Cl)[nH]c2c1 + [H] (hydrogen atom) | 114.6 |

CCc1ccc2nc(F)[nH]c2c1:

| bond | radicals formed | bond dissociation enthalpy (kcal/mol) |
| --- | --- | --- |
| C-C | [CH3] (methyl radical) + [CH2]c1ccc2nc(F)[nH]c2c1 | 77.2 |
| C-H | C[CH]c1ccc2nc(F)[nH]c2c1 + [H] (hydrogen atom) | 87.0 |
| N-H | CCc1ccc2c(c1)[N]C(F)=N2 + [H] (hydrogen atom) | 93.8 |
| C-H | [CH2]Cc1ccc2nc(F)[nH]c2c1 + [H] (hydrogen atom) | 101.7 |
| C-C | [CH2]C (ethyl radical) + Fc1nc2cc[c]cc2[nH]1 | 102.5 |
| C-H | CCc1[c]cc2nc(F)[nH]c2c1 + [H] (hydrogen atom) | 113.0 |
| C-H | CCc1[c]c2[nH]c(F)nc2cc1 + [H] (hydrogen atom) | 113.7 |
| C-H | CCc1c[c]c2nc(F)[nH]c2c1 + [H] (hydrogen atom) | 114.6 |
| C-F | CCc1ccc2n[c][nH]c2c1 + [F] (fluorine atom) | 129.8 |

CCc1ccc2nc(N)[nH]c2c1:

| bond | radicals formed | bond dissociation enthalpy (kcal/mol) |
| --- | --- | --- |
| C-C | [CH3] (methyl radical) + [CH2]c1ccc2nc(N)[nH]c2c1 | 76.6 |
| N-H | CCc1ccc2c(c1)[N]C(N)=N2 + [H] (hydrogen atom) | 85.8 |
| N-H | CCc1ccc2nc([NH])[nH]c2c1 + [H] (hydrogen atom) | 86.0 |
| C-H | C[CH]c1ccc2nc(N)[nH]c2c1 + [H] (hydrogen atom) | 86.6 |
| C-H | [CH2]Cc1ccc2nc(N)[nH]c2c1 + [H] (hydrogen atom) | 101.6 |
| C-C | [CH2]C (ethyl radical) + Nc1nc2cc[c]cc2[nH]1 | 102.2 |
| C-N | CCc1ccc2n[c][nH]c2c1 + [NH2] (amino radical) | 111.3 |
| C-H | CCc1[c]cc2nc(N)[nH]c2c1 + [H] (hydrogen atom) | 112.8 |
| C-H | CCc1[c]c2[nH]c(N)nc2cc1 + [H] (hydrogen atom) | 113.3 |
| C-H | CCc1c[c]c2nc(N)[nH]c2c1 + [H] (hydrogen atom) | 114.2 |

CCc1ccc2nc(NC(C)=O)[nH]c2c1:

| bond | radicals formed | bond dissociation enthalpy (kcal/mol) |
| --- | --- | --- |
| C-C | [CH3] (methyl radical) + [CH2]c1ccc2nc(NC(C)=O)[nH]c2c1 | 76.9 |
| C-N | CCc1ccc2nc([NH])[nH]c2c1 + C[C]=O (acetyl radical) | 82.3 |
| C-H | C[CH]c1ccc2nc(NC(C)=O)[nH]c2c1 + [H] (hydrogen atom) | 86.8 |
| C-C | CCc1ccc2nc(N[C]=O)[nH]c2c1 + [CH3] (methyl radical) | 91.4 |
| N-H | CCc1ccc2nc([N]C(C)=O)[nH]c2c1 + [H] (hydrogen atom) | 94.3 |
| N-H | CCc1ccc2c(c1)[N]C(NC(C)=O)=N2 + [H] (hydrogen atom) | 94.3 |
| C-H | [CH2]C(=O)Nc1nc2ccc(CC)cc2[nH]1 + [H] (hydrogen atom) | 97.7 |
| C-H | [CH2]Cc1ccc2nc(NC(C)=O)[nH]c2c1 + [H] (hydrogen atom) | 101.7 |
| C-C | [CH2]C (ethyl radical) + CC(=O)Nc1nc2cc[c]cc2[nH]1 | 102.3 |
| C-H | CCc1[c]cc2nc(NC(C)=O)[nH]c2c1 + [H] (hydrogen atom) | 112.8 |
| C-H | CCc1[c]c2[nH]c(NC(C)=O)nc2cc1 + [H] (hydrogen atom) | 113.7 |
| C-H | CCc1c[c]c2nc(NC(C)=O)[nH]c2c1 + [H] (hydrogen atom) | 114.2 |
| C-N | CCc1ccc2n[c][nH]c2c1 + CC([NH])=O | 121.1 |

CCc1ccc2nc(O)[nH]c2c1:

| bond | radicals formed | bond dissociation enthalpy (kcal/mol) |
| --- | --- | --- |
| C-C | [CH3] (methyl radical) + [CH2]c1ccc2nc(O)[nH]c2c1 | 76.9 |
| O-H | CCc1ccc2nc([O])[nH]c2c1 + [H] (hydrogen atom) | 79.9 |
| C-H | C[CH]c1ccc2nc(O)[nH]c2c1 + [H] (hydrogen atom) | 86.8 |
| N-H | CCc1ccc2c(c1)[N]C(O)=N2 + [H] (hydrogen atom) | 92.7 |
| C-H | [CH2]Cc1ccc2nc(O)[nH]c2c1 + [H] (hydrogen atom) | 101.6 |
| C-C | [CH2]C (ethyl radical) + Oc1nc2cc[c]cc2[nH]1 | 102.3 |
| C-H | CCc1[c]cc2nc(O)[nH]c2c1 + [H] (hydrogen atom) | 112.9 |
| C-H | CCc1[c]c2[nH]c(O)nc2cc1 + [H] (hydrogen atom) | 113.5 |
| C-H | CCc1c[c]c2nc(O)[nH]c2c1 + [H] (hydrogen atom) | 114.3 |
| C-O | CCc1ccc2n[c][nH]c2c1 + [OH] (hydroxyl radical) | 120.5 |

CCc1ccc2nc(OC)[nH]c2c1:

| bond | radicals formed | bond dissociation enthalpy (kcal/mol) |
| --- | --- | --- |
| C-O | CCc1ccc2nc([O])[nH]c2c1 + [CH3] (methyl radical) | 57.9 |
| C-C | [CH3] (methyl radical) + [CH2]c1ccc2nc(OC)[nH]c2c1 | 76.8 |
| C-H | C[CH]c1ccc2nc(OC)[nH]c2c1 + [H] (hydrogen atom) | 86.8 |
| N-H | CCc1ccc2c(c1)[N]C(OC)=N2 + [H] (hydrogen atom) | 92.4 |
| C-H | [CH2]Oc1nc2ccc(CC)cc2[nH]1 + [H] (hydrogen atom) | 99.6 |
| C-H | [CH2]Cc1ccc2nc(OC)[nH]c2c1 + [H] (hydrogen atom) | 101.6 |
| C-C | [CH2]C (ethyl radical) + COc1nc2cc[c]cc2[nH]1 | 102.2 |
| C-O | CCc1ccc2n[c][nH]c2c1 + C[O] (methoxy radical) | 111.4 |
| C-H | CCc1[c]cc2nc(OC)[nH]c2c1 + [H] (hydrogen atom) | 112.9 |
| C-H | CCc1[c]c2[nH]c(OC)nc2cc1 + [H] (hydrogen atom) | 113.4 |
| C-H | CCc1c[c]c2nc(OC)[nH]c2c1 + [H] (hydrogen atom) | 114.3 |

CCc1ccc2nc(S(C)(=O)=O)[nH]c2c1:

| bond | radicals formed | bond dissociation enthalpy (kcal/mol) |
| --- | --- | --- |
| C-S | CCc1ccc2nc([S](=O)=O)[nH]c2c1 + [CH3] (methyl radical) | 74.3 |
| C-C | [CH3] (methyl radical) + [CH2]c1ccc2nc(S(C)(=O)=O)[nH]c2c1 | 77.3 |
| C-S | CCc1ccc2n[c][nH]c2c1 + C[S](=O)=O | 83.5 |
| C-H | C[CH]c1ccc2nc(S(C)(=O)=O)[nH]c2c1 + [H] (hydrogen atom) | 87.3 |
| C-H | [CH2]Cc1ccc2nc(S(C)(=O)=O)[nH]c2c1 + [H] (hydrogen atom) | 101.7 |
| N-H | CCc1ccc2c(c1)[N]C(S(C)(=O)=O)=N2 + [H] (hydrogen atom) | 102.2 |
| C-C | [CH2]C (ethyl radical) + CS(=O)(=O)c1nc2cc[c]cc2[nH]1 | 102.8 |
| C-H | [CH2]S(=O)(=O)c1nc2ccc(CC)cc2[nH]1 + [H] (hydrogen atom) | 104.7 |
| C-H | CCc1[c]cc2nc(S(C)(=O)=O)[nH]c2c1 + [H] (hydrogen atom) | 113.1 |
| C-H | CCc1[c]c2[nH]c(S(C)(=O)=O)nc2cc1 + [H] (hydrogen atom) | 114.0 |
| C-H | CCc1c[c]c2nc(S(C)(=O)=O)[nH]c2c1 + [H] (hydrogen atom) | 114.7 |